# Bond strengths (calculated, gas phase, 298.15 K, from a machine-learned potential, ±2 kJ/mol)

## C#Cc1cc(C2CO2)no1

bond: radicals formed | bond dissociation enthalpy (kJ/mol)
C-C: [C]#C + [c]1cc(C2CO2)no1 | 603.3
C-C: C#Cc1c[c]no1 + [CH]1CO1 | 478.2
C-H: [C]#Cc1cc(C2CO2)no1 + hydrogen atom, [H] | 550.8
C-H: C#Cc1[c]c(C2CO2)no1 + hydrogen atom, [H] | 512.1
C-H: C#Cc1cc([C]2CO2)no1 + hydrogen atom, [H] | 420.1
C-H: C#Cc1cc(C2[CH]O2)no1 + hydrogen atom, [H] | 435.3

## C#Cc1cc(C=C)on1

C-C: [C]#C + C=Cc1c[c]no1 | 593.0
C-C: C#Cc1c[c]on1 + vinyl radical, [CH]=C | 521.8
C-H: [C]#Cc1cc(C=C)on1 + hydrogen atom, [H] | 561.0
C-H: C#Cc1[c]c(C=C)on1 + hydrogen atom, [H] | 510.9
C-H: C#Cc1cc([C]=C)on1 + hydrogen atom, [H] | 443.3
C-H: [CH]=Cc1cc(C#C)no1 + hydrogen atom, [H] | 471.8

## C#Cc1cc(C=O)on1

C-C: [C]#C + O=Cc1c[c]no1 | 594.4
C-C: C#Cc1c[c]on1 + formyl radical, [CH]=O | 426.4
C-H: [C]#Cc1cc(C=O)on1 + hydrogen atom, [H] | 562.3
C-H: C#Cc1[c]c(C=O)on1 + hydrogen atom, [H] | 515.8
C-H: C#Cc1cc([C]=O)on1 + hydrogen atom, [H] | 387.2

## C#Cc1cc(CC(C)=O)on1

C-C: [C]#C + CC(=O)Cc1c[c]no1 | 593.1
C-C: C#Cc1c[c]on1 + [CH2]C(C)=O | 439.2
C-C: C#Cc1cc([CH2])on1 + acetyl radical, C[C]=O | 293.1
C-C: C#Cc1cc(C[C]=O)on1 + methyl radical, [CH3] | 360.0
C-H: [C]#Cc1cc(CC(C)=O)on1 + hydrogen atom, [H] | 561.6
C-H: C#Cc1[c]c(CC(C)=O)on1 + hydrogen atom, [H] | 511.7
C-H: C#Cc1cc([CH]C(C)=O)on1 + hydrogen atom, [H] | 354.5
C-H: C#Cc1cc(CC([CH2])=O)on1 + hydrogen atom, [H] | 402.0

## C#Cc1cc(CN)no1

C-C: [C]#C + NCc1c[c]on1 | 602.0
C-C: C#Cc1c[c]no1 + [CH2]N | 425.9
C-N: C#Cc1cc([CH2])no1 + amino radical, [NH2] | 320.5
C-H: [C]#Cc1cc(CN)no1 + hydrogen atom, [H] | 548.2
C-H: C#Cc1[c]c(CN)no1 + hydrogen atom, [H] | 509.9
C-H: C#Cc1cc([CH]N)no1 + hydrogen atom, [H] | 349.3
N-H: C#Cc1cc(C[NH])no1 + hydrogen atom, [H] | 421.1

## C#Cc1cc(O)on1

C-C: [C]#C + Oc1c[c]no1 | 589.0
C-O: C#Cc1c[c]on1 + hydroxyl radical, [OH] | 497.1
C-H: [C]#Cc1cc(O)on1 + hydrogen atom, [H] | 561.1
C-H: C#Cc1[c]c(O)on1 + hydrogen atom, [H] | 516.8
O-H: C#Cc1cc([O])on1 + hydrogen atom, [H] | 328.8

## C#Cc1cc(OC)on1

C-C: [C]#C + COc1c[c]no1 | 589.3
C-O: C#Cc1c[c]on1 + methoxy radical, C[O] | 457.7
C-O: C#Cc1cc([O])on1 + methyl radical, [CH3] | 235.5
C-H: [C]#Cc1cc(OC)on1 + hydrogen atom, [H] | 559.6
C-H: C#Cc1[c]c(OC)on1 + hydrogen atom, [H] | 512.7
C-H: C#Cc1cc(O[CH2])on1 + hydrogen atom, [H] | 417.8

## C#Cc1cc(SC)no1

C-C: [C]#C + CSc1c[c]on1 | 601.4
C-S: C#Cc1c[c]no1 + C[S] | 384.7
C-S: C#Cc1cc([S])no1 + methyl radical, [CH3] | 304.9
C-H: [C]#Cc1cc(SC)no1 + hydrogen atom, [H] | 550.0
C-H: C#Cc1[c]c(SC)no1 + hydrogen atom, [H] | 511.6
C-H: C#Cc1cc(S[CH2])no1 + hydrogen atom, [H] | 401.6